Conformers of Cc1cnncc1/C=N\O, computed (isolated molecules, atoms numbered as in the SMILES, hydrogens last, ±0.1 kcal/mol):

| conformer | shape | relative energy (kcal/mol) |
| --- | --- | --- |
| 1 | C6-C7-C8-N9 -125°; C8-N9-O10-H17 177° | 0.00 |
| 2 | C6-C7-C8-N9 -31°; C8-N9-O10-H17 -177° | 0.03 |